# Bond lengths and angles, computed (gas phase, atoms numbered as in the SMILES, hydrogens last)

## C=C[C@@H](CCl)O/C=C/SC

| bond | length (Å) |
| --- | --- |
| C1=C2 | 1.330 |
| C2-C3 | 1.501 |
| C3-C4 | 1.523 |
| C4-Cl5 | 1.780 |
| C3-O6 | 1.421 |
| O6-C7 | 1.356 |
| C7=C8 | 1.338 |
| C8-S9 | 1.752 |
| S9-C10 | 1.805 |
| C1-H11 | 1.080 |
| C1-H12 | 1.081 |
| C2-H13 | 1.083 |
| C3-H14 | 1.095 |
| C4-H15 | 1.085 |
| C4-H16 | 1.086 |
| C7-H17 | 1.081 |
| C8-H18 | 1.082 |
| C10-H19 | 1.088 |
| C10-H20 | 1.087 |
| C10-H21 | 1.088 |

| angle | value (degrees) |
| --- | --- |
| C1-C2-C3 | 124.3 |
| C2-C3-C4 | 112.1 |
| C2-C3-O6 | 112.9 |
| C4-C3-O6 | 103.9 |
| C3-C4-Cl5 | 110.6 |
| C3-O6-C7 | 117.7 |
| O6-C7-C8 | 127.7 |
| C7-C8-S9 | 119.4 |
| C8-S9-C10 | 99.8 |

## NC(=O)OCc1ccc(COC2CCCC2)cc1

| bond | length (Å) |
| --- | --- |
| N1-C2 | 1.359 |
| C2=O3 | 1.208 |
| C2-O4 | 1.349 |
| O4-C5 | 1.442 |
| C5-C6 | 1.500 |
| C6:C7 | 1.397 |
| C7:C8 | 1.388 |
| C8:C9 | 1.396 |
| C9-C10 | 1.509 |
| C10-O11 | 1.413 |
| O11-C12 | 1.428 |
| C12-C13 | 1.535 |
| C13-C14 | 1.526 |
| C14-C15 | 1.527 |
| C15-C16 | 1.535 |
| C9:C17 | 1.391 |
| C17:C18 | 1.392 |
| C18:C6 | 1.392 |
| C16-C12 | 1.539 |
| N1-H19 | 1.001 |
| N1-H20 | 1.002 |
| C5-H21 | 1.087 |
| C5-H22 | 1.087 |
| C7-H23 | 1.081 |
| C8-H24 | 1.082 |
| C10-H25 | 1.090 |
| C10-H26 | 1.095 |
| C12-H27 | 1.093 |
| C13-H28 | 1.089 |
| C13-H29 | 1.093 |
| C14-H30 | 1.092 |
| C14-H31 | 1.089 |
| C15-H32 | 1.092 |
| C15-H33 | 1.088 |
| C16-H34 | 1.089 |
| C16-H35 | 1.088 |
| C17-H36 | 1.083 |
| C18-H37 | 1.083 |

| angle | value (degrees) |
| --- | --- |
| N1-C2-O3 | 124.9 |
| N1-C2-O4 | 110.0 |
| O3-C2-O4 | 125.1 |
| C2-O4-C5 | 115.2 |
| O4-C5-C6 | 111.4 |
| C5-C6-C7 | 120.8 |
| C5-C6-C18 | 120.2 |
| C7-C6-C18 | 119.0 |
| C6-C7-C8 | 120.3 |
| C7-C8-C9 | 120.6 |
| C8-C9-C10 | 120.2 |
| C8-C9-C17 | 119.0 |
| C10-C9-C17 | 120.9 |
| C9-C10-O11 | 113.1 |

## CC[C@@H]1O[C@H]1OC(C)=O

| bond | length (Å) |
| --- | --- |
| C1-C2 | 1.523 |
| C2-C3 | 1.498 |
| C3-O4 | 1.452 |
| O4-C5 | 1.401 |
| C5-O6 | 1.399 |
| O6-C7 | 1.363 |
| C7-C8 | 1.497 |
| C7=O9 | 1.199 |
| C5-C3 | 1.450 |
| C1-H10 | 1.090 |
| C1-H11 | 1.088 |
| C1-H12 | 1.089 |
| C2-H13 | 1.090 |
| C2-H14 | 1.092 |
| C3-H15 | 1.085 |
| C5-H16 | 1.081 |
| C8-H17 | 1.089 |
| C8-H18 | 1.084 |
| C8-H19 | 1.087 |

| angle | value (degrees) |
| --- | --- |
| C1-C2-C3 | 111.2 |
| C2-C3-O4 | 115.8 |
| C2-C3-C5 | 123.1 |
| O4-C3-C5 | 57.7 |
| C3-O4-C5 | 61.1 |
| O4-C5-O6 | 115.3 |
| O4-C5-C3 | 61.2 |
| O6-C5-C3 | 116.7 |
| C5-O6-C7 | 114.9 |
| O6-C7-C8 | 110.6 |
| O6-C7-O9 | 123.3 |
| C8-C7-O9 | 126.2 |

## O=[N+]([O-])c1ccc(CO)[nH]1

| bond | length (Å) |
| --- | --- |
| O1=N2 | 1.222 |
| N2-O3 | 1.230 |
| N2-C4 | 1.422 |
| C4:C5 | 1.374 |
| C5:C6 | 1.413 |
| C6:C7 | 1.384 |
| C7-C8 | 1.490 |
| C8-O9 | 1.419 |
| C7:N10 | 1.362 |
| N10:C4 | 1.360 |
| C5-H11 | 1.074 |
| C6-H12 | 1.076 |
| C8-H13 | 1.089 |
| C8-H14 | 1.092 |
| O9-H15 | 0.960 |
| N10-H16 | 1.006 |

| angle | value (degrees) |
| --- | --- |
| O1-N2-O3 | 125.4 |
| O1-N2-C4 | 117.7 |
| O3-N2-C4 | 116.9 |
| N2-C4-C5 | 130.2 |
| N2-C4-N10 | 119.9 |
| C5-C4-N10 | 110.0 |
| C4-C5-C6 | 105.6 |
| C5-C6-C7 | 108.0 |
| C6-C7-C8 | 131.0 |
| C6-C7-N10 | 107.9 |
| C8-C7-N10 | 121.1 |
| C7-C8-O9 | 112.4 |
| C7-N10-C4 | 108.6 |